Bonds broken and formed, calculated (gas phase, 298.15 K, bond dissociation enthalpies in kcal/mol, ±0.5 kcal/mol)

silylcyclobutane ([SiH3]C1CCC1) + chloromethane (CCl) → methane (C) + [SiH3]C1CCC1Cl: ΔH -8.6 kcal/mol
  broken: H-C in silylcyclobutane ([SiH3]C1CCC1) 98.1, C-Cl in chloromethane (CCl) 83.6
  formed: H-C in methane (C) 104.7, C-Cl in [SiH3]C1CCC1Cl 85.6

c1cc(C2CCC2C2CO2)ccn1 + hydrogen sulfide (S) → Sc1ccncc1 + cyclobutyloxirane (C1CC(C2CO2)C1): ΔH 7.8 kcal/mol
  broken: C-C in c1cc(C2CCC2C2CO2)ccn1 105.6, S-H in hydrogen sulfide (S) 90.9
  formed: C-S in Sc1ccncc1 87.6, C-H in cyclobutyloxirane (C1CC(C2CO2)C1) 101.1

cyclobutylbenzene (c1ccc(C2CCC2)cc1) + hydrogen peroxide (OO) → water (O) + Oc1cccc(C2CCC2)c1: ΔH -67.4 kcal/mol
  broken: H-C in cyclobutylbenzene (c1ccc(C2CCC2)cc1) 112.4, O-O in hydrogen peroxide (OO) 50.1
  formed: H-O in water (O) 118.6, C-O in Oc1cccc(C2CCC2)c1 111.3